**Computed enthalpies of isomers of C15H19FN4 (gas phase, 298.15 K, from a machine-learned potential, ±1.3 kJ/mol)**

isomer: relative enthalpy (kJ/mol)
F[C@H]1C[C@H]2NC[C@H](/C=N/[C@@H]3CCc4ccncc43)[C@@H]2N1: 54
F[C@H]1C[C@H]2NC[C@@H](/C=N/[C@H]3CCc4ccncc43)[C@@H]2N1: 54
F[C@H]1C[C@H]2NC[C@H](/C=N\[C@H]3CCc4ccncc43)[C@H]2N1: 9
F[C@H]1C[C@H]2NC[C@@H](/C=N/[C@H]3CCc4ccncc43)[C@H]2N1: 0